Computed enthalpies of homolysis of c1cc2c([nH]1)SCCC2 (isolated molecules, 298.15 K, ±0.5 kcal/mol)

bond	radicals formed	enthalpy of homolysis (kcal/mol)
N-H	C1=CC2=C([N]1)SCCC2 + [H] (hydrogen atom)	84.1
C-H	[CH]1CCSc2[nH]ccc21 + [H] (hydrogen atom)	86.4
C-H	[CH]1CCc2cc[nH]c2S1 + [H] (hydrogen atom)	92.9
C-H	[CH]1CSc2[nH]ccc2C1 + [H] (hydrogen atom)	98.1
C-H	[c]1c[nH]c2c1CCCS2 + [H] (hydrogen atom)	118.9
C-H	[c]1cc2c([nH]1)SCCC2 + [H] (hydrogen atom)	119.6